## Calculated isomers (gas phase, 298.15 K)

### C6H10N2O3 (±0.9 kJ/mol)

isomer: ΔH relative to the lowest isomer listed (kJ/mol)
CC(=O)NCC(=O)/N=C\CO: 0
CC(=O)NCC(=O)/N=C/CO: 4

### C9H17Cl (±1.9 kJ/mol)

C=CCC[C@@H](Cl)C(C)(C)C: 47
CC(C)(C)C[C@@H](Cl)C1CC1: 77
CC(C)[C@@H](Cl)CC1CCC1: 71
C=C(C)[C@@H](Cl)CC(C)(C)C: 40
CC[C@@H]1CCCC[C@H](Cl)C1: 0

### C8H12O2 (±0.8 kJ/mol)

CCC/C=C/C(=O)CC=O: 0
CCC/C=C\C(=O)CC=O: 11

### C10H14O2 (±0.9 kJ/mol)

CC(C)/C=C(\O)Cc1ccco1: 0
CC(C)/C=C(/O)Cc1ccco1: 6

### C15H11NO (±1.1 kJ/mol)

C=C/C=C(/C#CC)C(=O)c1ccc(C#N)cc1: 9
C=C/C=C(\C#CC)C(=O)c1ccc(C#N)cc1: 0

### C8H8O (±0.8 kJ/mol)

C#C[C@@H]1CO[C@@H](C#C)C1: 0
C#C[C@@H]1CO[C@H](C#C)C1: 1